**Heats of reaction (calculated, gas phase, 298.15 K, machine-learned potential, ±0.7 kcal/mol)**

reaction,ΔH (kcal/mol)
CN=CCCc1ccccc1 + C = CC=NC + CCc1ccccc1,2.8
CN=CCCc1ccccc1 + O[N+](=O)[O-] = CN=CCCc1ccccc1[N+](=O)[O-] + O,-29.0
CN=CCCc1ccccc1 + ClCl = CN=CC(Cl)Cc1ccccc1 + Cl,-29.6
CN=CCCc1ccccc1 + ClCl = CN=CCCc1ccccc1Cl + Cl,-29.4
CN=CCCc1ccccc1 + ClCl = CN=CCCc1ccc(Cl)cc1 + Cl,-29.5
CN=CCCc1ccccc1 + [H][H] = CNCCCc1ccccc1,-19.8
CN=CCCc1ccccc1 + O[N+](=O)[O-] = CN=CCCc1cccc([N+](=O)[O-])c1 + O,-31.4
CN=CCCc1ccccc1 + C = C=NC + CCCc1ccccc1,8.3
O=CC(C=CCl)c1cccs1 + [H][H] = OCC(C=CCl)c1cccs1,-18.8
O=CC(C=CCl)c1cccs1 + NO = ON=CC(C=CCl)c1cccs1 + O,-12.6
O=CC(C=CCl)c1cccs1 + OO = O=C(O)C(C=CCl)c1cccs1 + O,-87.3
O=CC(C=CCl)c1cccs1 + C = C=O + CC(C=CCl)c1cccs1,9.1
O=CC(C=CCl)c1cccs1 + O = O=CC(CC(O)Cl)c1cccs1,-15.3
O=CC(C=CCl)c1cccs1 + Cl = O=CC(c1cccs1)C(Cl)CCl,-15.7
O=CC(C=CCl)c1cccs1 + Cl = O=CC(CC(Cl)Cl)c1cccs1,-14.6
O=CC(C=CCl)c1cccs1 + C=CC=C = O=CC(c1cccs1)C1CC=CCC1Cl,-44.1
OCCCCc1ccccc1 + ClCl = OCCCCc1ccc(Cl)cc1 + Cl,-29.2
OCCCCc1ccccc1 + ClCl = OCCCC(Cl)c1ccccc1 + Cl,-30.0
OCCCCc1ccccc1 + ClCl = OCCC(Cl)Cc1ccccc1 + Cl,-32.3
OCCCCc1ccccc1 + ClCl = OCCCCc1cccc(Cl)c1 + Cl,-29.6
OCCCCc1ccccc1 + C = CCCO + CCc1ccccc1,3.1
OCCCCc1ccccc1 = C=CCCc1ccccc1 + O,8.4
OCCCCc1ccccc1 + O[N+](=O)[O-] = O=[N+]([O-])c1ccccc1CCCCO + O,-29.7
OCCCCc1ccccc1 + C = CCCCc1ccccc1 + CO,5.7